Electron affinities of radicals, calculated (isolated molecules, 298.15 K, ±0.5 kcal/mol):

radical,anion,electron affinity (kcal/mol)
COC(=O)[CH]N=CCC(N)=O,COC(=O)[CH-]N=CCC(N)=O,50.9
COC(=O)CN=C[CH]C(N)=O,COC(=O)CN=C[CH-]C(N)=O,53.0
COC(=O)CN=CCC([NH])=O,COC(=O)CN=CCC([NH-])=O,73.1